Computed positions (Å) and forces (eV/Å, ±0.009), distorted molecules. Atoms in the order of the SMILES, hydrogens last

O=C(O)/C=C/C(=O)OCc1ccc(Cl)cc1:

Energy above the relaxed shape: 7.613 eV

atom x y z Fx Fy Fz
O1 -4.642 2.205 -0.676 1.724 -3.401 -6.828
C2 -4.077 1.664 -1.824 0.534 4.170 7.564
O3 -4.547 1.614 -3.035 -4.211 -0.285 1.348
C4 -2.586 1.435 -1.718 -10.407 -1.695 -12.083
C5 -1.984 1.550 -0.720 8.339 1.697 9.845
C6 -0.553 1.275 -0.954 -0.222 2.297 10.796
O7 0.082 0.761 -1.707 3.414 -3.590 -8.337
O8 0.176 1.457 0.346 -1.423 0.652 -0.258
C9 1.582 1.137 0.403 -3.162 -1.509 11.858
C10 1.915 -0.325 0.932 -2.184 1.216 -5.447
C11 1.733 -0.747 2.234 1.776 -3.123 -5.468
C12 1.976 -2.079 2.519 0.537 0.952 -10.611
C13 2.249 -3.041 1.471 -1.347 6.907 -1.923
Cl14 2.445 -4.580 1.896 0.568 -3.303 0.333
C15 2.239 -2.500 0.028 -0.193 -0.802 4.337
C16 2.026 -1.197 -0.296 0.461 -1.321 9.994
H17 -5.566 1.694 -2.791 2.400 0.084 -1.407
H18 -2.219 1.109 -2.653 0.949 -0.302 -0.758
H19 -2.349 1.915 0.205 -0.065 0.030 0.697
H20 2.026 1.775 1.354 -1.196 -0.753 -2.640
H21 2.008 1.350 -0.388 4.251 1.906 -7.626
H22 1.692 -0.032 2.883 -0.715 3.765 4.244
H23 1.951 -2.345 3.388 -0.220 -3.346 9.593
H24 2.380 -3.150 -0.733 0.458 -2.397 -2.027
H25 2.030 -0.890 -1.210 -0.065 2.151 -5.198

C[S@](=O)C(=O)/C=C\CO:

Energy above the relaxed shape: 3.552 eV

atom x y z Fx Fy Fz
C1 -1.447 -1.543 1.415 0.994 -1.096 7.115
S2 -0.998 0.190 1.803 -1.688 0.005 -5.891
O3 -1.756 0.776 0.476 0.895 0.352 3.282
C4 0.846 0.037 1.164 -1.219 -0.775 0.295
O5 1.402 -0.862 1.752 0.432 1.536 -1.287
C6 1.289 1.132 0.172 2.430 -1.804 5.851
C7 1.280 1.179 -1.099 -0.245 0.707 -5.474
C8 0.527 0.233 -2.016 -6.665 6.434 3.003
O9 -0.431 -0.478 -1.211 3.044 -2.798 -2.200
H10 -1.064 -2.065 0.548 -0.610 0.724 -0.532
H11 -2.517 -1.586 1.922 1.974 -0.301 -2.028
H12 -0.765 -2.065 2.377 -1.806 0.907 -2.503
H13 2.180 1.552 0.683 -0.958 0.803 -0.213
H14 1.763 2.037 -1.670 -0.126 -1.254 1.060
H15 1.152 -0.205 -2.662 1.823 -2.719 -2.097
H16 -0.170 1.085 -2.695 1.970 -2.388 1.323
H17 -1.189 -0.035 -0.828 -0.242 1.665 0.297